## Conformers, computed (gas phase, atoms numbered as in the SMILES, hydrogens last, from a machine-learned potential, ±0.004 eV)

### N=C(CCN)OCCl

conformer: shape | ΔE (eV)
1: N1-C2-C3-C4 -21°; C2-C3-C4-N5 65°; C3-C4-N5-H14 -179°; N1-C2-O6-C7 1°; C2-O6-C7-Cl8 86°; hydrogen bond N1-H···N5 2.20 Å | 0.000
2: N1-C2-C3-C4 -26°; C2-C3-C4-N5 66°; C3-C4-N5-H14 -177°; N1-C2-O6-C7 3°; C2-O6-C7-Cl8 84°; hydrogen bond N1-H···N5 2.18 Å | 0.000
3: N1-C2-C3-C4 -24°; C2-C3-C4-N5 65°; C3-C4-N5-H14 -178°; N1-C2-O6-C7 -2°; C2-O6-C7-Cl8 -179°; hydrogen bond N1-H···N5 2.20 Å | 0.050
4: N1-C2-C3-C4 -98°; C2-C3-C4-N5 64°; C3-C4-N5-H14 -67°; N1-C2-O6-C7 0°; C2-O6-C7-Cl8 180° | 0.063
5: N1-C2-C3-C4 131°; C2-C3-C4-N5 82°; C3-C4-N5-H14 -66°; N1-C2-O6-C7 -1°; C2-O6-C7-Cl8 -176° | 0.101

### CC(=O)[C@H]1CC[C@@H](O)CC1

1: C1-C2-C4-C5 58°; C6-C7-O8-H20 176°; C2 on C4 equatorial; O8 on C7 axial | 0.000
2: C1-C2-C4-C5 -173°; C6-C7-O8-H20 -51°; C2 on C4 axial; O8 on C7 equatorial | 0.002
3: C1-C2-C4-C5 -44°; C6-C7-O8-H20 -178°; C2 on C4 equatorial; O8 on C7 axial | 0.015
4: C1-C2-C4-C5 74°; C6-C7-O8-H20 71°; C2 on C4 axial; O8 on C7 equatorial | 0.030
5: C1-C2-C4-C5 -44°; C6-C7-O8-H20 66°; C2 on C4 equatorial; O8 on C7 axial | 0.074

### c1cc2c(cn1)CC[C@@H]1CCC[C@H]21

conformer: shape; ΔE (eV)
1: differs in other angles; 0.000
2: differs in other angles; 0.015

### Oc1cncnc1Sc1cnc2ccccc2c1

conformer: shape | ΔE (eV)
1: H19-O1-C2-C3 -165°; N6-C7-S8-C9 20°; C7-S8-C9-C10 62° | 0.000
2: H19-O1-C2-C3 -170°; N6-C7-S8-C9 46°; C7-S8-C9-C10 107° | 0.000
3: H19-O1-C2-C3 -168°; N6-C7-S8-C9 33°; C7-S8-C9-C10 76° | 0.002
4: H19-O1-C2-C3 167°; N6-C7-S8-C9 -26°; C7-S8-C9-C10 79° | 0.008
5: H19-O1-C2-C3 -169°; N6-C7-S8-C9 41°; C7-S8-C9-C10 -79° | 0.012

### CSc1ccc(B(O)O)o1

1: C1-S2-C3-C4 113°; C5-C6-B7-O8 -1°; C6-B7-O8-H16 180°; C6-B7-O9-H17 -1° | 0.000
2: C1-S2-C3-C4 110°; C5-C6-B7-O8 -2°; C6-B7-O8-H16 179°; C6-B7-O9-H17 -1° | 0.001
3: C1-S2-C3-C4 129°; C5-C6-B7-O8 4°; C6-B7-O8-H16 1°; C6-B7-O9-H17 -179° | 0.108

### CC(=O)N[C@@H]1O[C@@H]1P(C)C

1: C1-C2-N4-C5 178°; C2-N4-C5-O6 -116°; O6-C7-P8-C9 177° | 0.000
2: C1-C2-N4-C5 177°; C2-N4-C5-O6 -115°; O6-C7-P8-C9 76° | 0.000
3: C1-C2-N4-C5 175°; C2-N4-C5-O6 -114°; O6-C7-P8-C9 177° | 0.002
4: C1-C2-N4-C5 -173°; C2-N4-C5-O6 169°; O6-C7-P8-C9 97° | 0.061
5: C1-C2-N4-C5 -177°; C2-N4-C5-O6 172°; O6-C7-P8-C9 97° | 0.061